# Conformers (computed, gas phase, atoms numbered as in the SMILES, hydrogens last, machine-learned potential, ±0.004 eV)

## C=Cc1c[nH]c2cc(NC(C)=O)ccc12

{"conformer": "1", "shape": "C1-C2-C3-C4 -179°; C7-C8-N9-C10 1°; C8-N9-C10-C11 -179°", "delta_e_ev": 0.000}
{"conformer": "2", "shape": "C1-C2-C3-C4 13°; C7-C8-N9-C10 -1°; C8-N9-C10-C11 -179°", "delta_e_ev": 0.039}
{"conformer": "3", "shape": "C1-C2-C3-C4 -179°; C7-C8-N9-C10 179°; C8-N9-C10-C11 -176°", "delta_e_ev": 0.090}
{"conformer": "4", "shape": "C1-C2-C3-C4 0°; C7-C8-N9-C10 178°; C8-N9-C10-C11 -178°", "delta_e_ev": 0.131}
{"conformer": "5", "shape": "C1-C2-C3-C4 -180°; C7-C8-N9-C10 -56°; C8-N9-C10-C11 2°", "delta_e_ev": 0.137}

## C=Cc1c[nH]c2cc([N+](=O)[O-])ccc12

{"conformer": "1", "shape": "C1-C2-C3-C4 180°; C7-C8-N9-O10 -180°", "delta_e_ev": 0.000}
{"conformer": "2", "shape": "C1-C2-C3-C4 -1°; C7-C8-N9-O10 0°", "delta_e_ev": 0.027}

## C=Cc1ccc2c(C#N)c[nH]c2c1

{"conformer": "1", "shape": "C1-C2-C3-C4 0°", "delta_e_ev": 0.000}
{"conformer": "2", "shape": "C1-C2-C3-C4 180°", "delta_e_ev": 0.016}